Computed isomers (gas phase, 298.15 K):

C16H26N2O2 (±0.013 eV)

| isomer | relative enthalpy (eV) |
| --- | --- |
| CCO[C@]1([C@@H](C)c2ncc(OC)[nH]2)C[C@H]2CCCC[C@@H]21 | 0.166 |
| CCO[C@]1([C@@H](C)c2ncc(OC)[nH]2)C[C@@H]2CCCC[C@H]21 | 0.147 |
| CCO[C@]1([C@H](C)c2ncc(OC)[nH]2)C[C@H]2CCCC[C@H]21 | 0.048 |
| CCO[C@]1([C@H](C)c2ncc(OC)[nH]2)C[C@@H]2CCCC[C@@H]21 | 0.000 |

C14H18 (±0.01 eV)

| isomer | relative enthalpy (eV) |
| --- | --- |
| CC[C@H]1C=CCC[C@H]1c1ccccc1 | 0.066 |
| CC[C@H]1C=CCC[C@@H]1c1ccccc1 | 0.000 |

C10H9N3O2S (±0.03 eV)

| isomer | relative enthalpy (eV) |
| --- | --- |
| Cc1cnc([N+](=O)[O-])c(Cc2ccsc2)n1 | 2.609 |
| O=C(c1cccs1)c1cnnnc1CCO | 1.812 |
| Cc1cncc(S(=O)(=O)c2cccnn2)c1 | 1.468 |
| O=S(=O)(Nc1ccccc1)c1cccnn1 | 1.105 |
| O=S(=O)(Nc1ccccn1)c1ccccn1 | 0.000 |

C8H15F3N2O3 (±0.011 eV)

| isomer | relative enthalpy (eV) |
| --- | --- |
| CO[C@@H]1C[C@H](OC)[C@]1(NN)OCC(F)(F)F | 0.108 |
| CO[C@@H]1C[C@H](OC)[C@@]1(NN)OCC(F)(F)F | 0.014 |
| CO[C@H]1C[C@H](OC)C1(NN)OCC(F)(F)F | 0.000 |